**Conformers (calculated, isolated molecules, atoms numbered as in the SMILES, hydrogens last, machine-learned potential, ±0.1 kcal/mol)**

COC/C=C/C=C/CCl

conformer	shape	energy above the lowest (kcal/mol)
1	C1-O2-C3-C4 70°; O2-C3-C4-C5 -124°; C4-C5-C6-C7 180°; C6-C7-C8-Cl9 -117°	0.00
2	C1-O2-C3-C4 71°; O2-C3-C4-C5 -122°; C4-C5-C6-C7 -179°; C6-C7-C8-Cl9 116°	0.04
3	C1-O2-C3-C4 179°; O2-C3-C4-C5 128°; C4-C5-C6-C7 -179°; C6-C7-C8-Cl9 118°	0.34
4	C1-O2-C3-C4 -81°; O2-C3-C4-C5 -11°; C4-C5-C6-C7 -180°; C6-C7-C8-Cl9 -117°	0.49
5	C1-O2-C3-C4 -180°; O2-C3-C4-C5 0°; C4-C5-C6-C7 -180°; C6-C7-C8-Cl9 0°	0.71

COC/C=C/C=C\CCl

conformer	shape	energy above the lowest (kcal/mol)
1	C1-O2-C3-C4 180°; O2-C3-C4-C5 -1°; C4-C5-C6-C7 -178°; C6-C7-C8-Cl9 -116°	0.00
2	C1-O2-C3-C4 -69°; O2-C3-C4-C5 123°; C4-C5-C6-C7 -179°; C6-C7-C8-Cl9 -114°	0.32
3	C1-O2-C3-C4 69°; O2-C3-C4-C5 -122°; C4-C5-C6-C7 -179°; C6-C7-C8-Cl9 -114°	0.38
4	C1-O2-C3-C4 81°; O2-C3-C4-C5 11°; C4-C5-C6-C7 -180°; C6-C7-C8-Cl9 -111°	0.55
5	C1-O2-C3-C4 -177°; O2-C3-C4-C5 -125°; C4-C5-C6-C7 -179°; C6-C7-C8-Cl9 -117°	0.59

COC/C=C/C=C\N

conformer	shape	energy above the lowest (kcal/mol)
1	C1-O2-C3-C4 68°; O2-C3-C4-C5 -121°; C4-C5-C6-C7 179°; C6-C7-N8-H18 -155°	0.00
2	C1-O2-C3-C4 69°; O2-C3-C4-C5 -120°; C4-C5-C6-C7 -179°; C6-C7-N8-H18 21°	0.04
3	C1-O2-C3-C4 179°; O2-C3-C4-C5 0°; C4-C5-C6-C7 -179°; C6-C7-N8-H18 21°	0.21
4	C1-O2-C3-C4 -177°; O2-C3-C4-C5 -122°; C4-C5-C6-C7 -179°; C6-C7-N8-H18 154°	0.46
5	C1-O2-C3-C4 -81°; O2-C3-C4-C5 -12°; C4-C5-C6-C7 180°; C6-C7-N8-H18 -153°	0.71

COC/C=C\C=C/N

conformer	shape	energy above the lowest (kcal/mol)
1	C1-O2-C3-C4 179°; O2-C3-C4-C5 108°; C4-C5-C6-C7 -49°; C6-C7-N8-H18 19°; hydrogen bond N8-H···O2 2.04 Å	0.00
2	C1-O2-C3-C4 71°; O2-C3-C4-C5 -120°; C4-C5-C6-C7 -176°; C6-C7-N8-H18 23°	0.31
3	C1-O2-C3-C4 -71°; O2-C3-C4-C5 120°; C4-C5-C6-C7 -179°; C6-C7-N8-H18 22°	0.36
4	C1-O2-C3-C4 -66°; O2-C3-C4-C5 -101°; C4-C5-C6-C7 47°; C6-C7-N8-H18 -166°; hydrogen bond N8-H···O2 1.96 Å	0.51
5	C1-O2-C3-C4 177°; O2-C3-C4-C5 133°; C4-C5-C6-C7 176°; C6-C7-N8-H18 -24°	0.83

COC/C=C/C=C/Oc1ccccc1

conformer	shape	energy above the lowest (kcal/mol)
1	C1-O2-C3-C4 -69°; O2-C3-C4-C5 122°; C4-C5-C6-C7 -179°; C6-C7-O8-C9 155°; C7-O8-C9-C10 153°	0.00
2	C1-O2-C3-C4 69°; O2-C3-C4-C5 -119°; C4-C5-C6-C7 -178°; C6-C7-O8-C9 157°; C7-O8-C9-C10 -30°	0.01
3	C1-O2-C3-C4 -179°; O2-C3-C4-C5 2°; C4-C5-C6-C7 -179°; C6-C7-O8-C9 151°; C7-O8-C9-C10 -27°	0.12
4	C1-O2-C3-C4 -177°; O2-C3-C4-C5 -125°; C4-C5-C6-C7 179°; C6-C7-O8-C9 -153°; C7-O8-C9-C10 -152°	0.36
5	C1-O2-C3-C4 69°; O2-C3-C4-C5 -119°; C4-C5-C6-C7 -179°; C6-C7-O8-C9 -1°; C7-O8-C9-C10 -86°	0.51

COC/C=C\C=C/Oc1ccccc1

conformer	shape	energy above the lowest (kcal/mol)
1	C1-O2-C3-C4 71°; O2-C3-C4-C5 -120°; C4-C5-C6-C7 -177°; C6-C7-O8-C9 -154°; C7-O8-C9-C10 -154°	0.00
2	C1-O2-C3-C4 72°; O2-C3-C4-C5 -118°; C4-C5-C6-C7 177°; C6-C7-O8-C9 156°; C7-O8-C9-C10 151°	0.00
3	C1-O2-C3-C4 71°; O2-C3-C4-C5 -114°; C4-C5-C6-C7 178°; C6-C7-O8-C9 -152°; C7-O8-C9-C10 -154°	0.05
4	C1-O2-C3-C4 180°; O2-C3-C4-C5 -131°; C4-C5-C6-C7 176°; C6-C7-O8-C9 158°; C7-O8-C9-C10 151°	0.50